Conformers, calculated (gas phase, atoms numbered as in the SMILES, hydrogens last, ±0.4 kJ/mol)

**CCC(=O)c1cccc(Br)c1**

{"conformer": "1", "shape": "C1-C2-C3-O4 0°; C2-C3-C5-C6 180°", "energy_above_the_lowest_kj_per_mol": 0.0}
{"conformer": "2", "shape": "C1-C2-C3-O4 -1°; C2-C3-C5-C6 0°", "energy_above_the_lowest_kj_per_mol": 0.5}
{"conformer": "3", "shape": "C1-C2-C3-O4 -99°; C2-C3-C5-C6 -177°", "energy_above_the_lowest_kj_per_mol": 4.5}
{"conformer": "4", "shape": "C1-C2-C3-O4 -99°; C2-C3-C5-C6 5°", "energy_above_the_lowest_kj_per_mol": 5.1}

**CCNN(C(=O)O)c1ccccc1**

{"conformer": "1", "shape": "C1-C2-N3-N4 175°; C2-N3-N4-C5 -90°; N3-N4-C5-O6 4°; N4-C5-O7-H20 177°; N3-N4-C8-C9 -141°", "energy_above_the_lowest_kj_per_mol": 0.0}
{"conformer": "2", "shape": "C1-C2-N3-N4 -72°; C2-N3-N4-C5 -88°; N3-N4-C5-O6 6°; N4-C5-O7-H20 178°; N3-N4-C8-C9 -144°", "energy_above_the_lowest_kj_per_mol": 0.4}
{"conformer": "3", "shape": "C1-C2-N3-N4 67°; C2-N3-N4-C5 -120°; N3-N4-C5-O6 -180°; N4-C5-O7-H20 -1°; N3-N4-C8-C9 -142°", "energy_above_the_lowest_kj_per_mol": 0.8}
{"conformer": "4", "shape": "C1-C2-N3-N4 58°; C2-N3-N4-C5 -107°; N3-N4-C5-O6 7°; N4-C5-O7-H20 177°; N3-N4-C8-C9 34°; hydrogen bond N3-H···O6 2.14 Å", "energy_above_the_lowest_kj_per_mol": 2.4}
{"conformer": "5", "shape": "C1-C2-N3-N4 58°; C2-N3-N4-C5 -102°; N3-N4-C5-O6 -175°; N4-C5-O7-H20 -179°; N3-N4-C8-C9 24°", "energy_above_the_lowest_kj_per_mol": 7.9}

**C=C[C@H](OC/C=C\C=O)C(=C)C**

{"conformer": "1", "shape": "C1-C2-C3-O4 4°; C2-C3-O4-C5 172°; C3-O4-C5-C6 -177°; O4-C5-C6-C7 -135°; C6-C7-C8-O9 -179°", "energy_above_the_lowest_kj_per_mol": 0.0}
{"conformer": "2", "shape": "C1-C2-C3-O4 -123°; C2-C3-O4-C5 66°; C3-O4-C5-C6 70°; O4-C5-C6-C7 -129°; C6-C7-C8-O9 -179°", "energy_above_the_lowest_kj_per_mol": 0.1}
{"conformer": "3", "shape": "C1-C2-C3-O4 -121°; C2-C3-O4-C5 70°; C3-O4-C5-C6 177°; O4-C5-C6-C7 -178°; C6-C7-C8-O9 -1°", "energy_above_the_lowest_kj_per_mol": 0.4}
{"conformer": "4", "shape": "C1-C2-C3-O4 -2°; C2-C3-O4-C5 167°; C3-O4-C5-C6 174°; O4-C5-C6-C7 -12°; C6-C7-C8-O9 180°", "energy_above_the_lowest_kj_per_mol": 0.4}
{"conformer": "5", "shape": "C1-C2-C3-O4 -120°; C2-C3-O4-C5 71°; C3-O4-C5-C6 179°; O4-C5-C6-C7 -177°; C6-C7-C8-O9 -1°", "energy_above_the_lowest_kj_per_mol": 2.3}

**CC(=O)O[C@H]1CC(=O)N(C(F)(F)F)C1**

{"conformer": "1", "shape": "C1-C2-O4-C5 -180°; C2-O4-C5-C6 169°; C7-N9-C10-F11 176°", "energy_above_the_lowest_kj_per_mol": 0.0}
{"conformer": "2", "shape": "C1-C2-O4-C5 180°; C2-O4-C5-C6 79°; C7-N9-C10-F11 55°", "energy_above_the_lowest_kj_per_mol": 1.4}
{"conformer": "3", "shape": "C1-C2-O4-C5 -179°; C2-O4-C5-C6 172°; C7-N9-C10-F11 66°", "energy_above_the_lowest_kj_per_mol": 3.8}
{"conformer": "4", "shape": "C1-C2-O4-C5 180°; C2-O4-C5-C6 75°; C7-N9-C10-F11 -56°", "energy_above_the_lowest_kj_per_mol": 4.3}
{"conformer": "5", "shape": "C1-C2-O4-C5 178°; C2-O4-C5-C6 -59°; C7-N9-C10-F11 -175°", "energy_above_the_lowest_kj_per_mol": 13.1}

**N[C@H]1NC(=O)[C@H]1c1ccc([N+](=O)[O-])cc1**

{"conformer": "1", "shape": "H16-N1-C2-N3 75°; C4-C6-C7-C8 168°; C9-C10-N11-O12 179°", "energy_above_the_lowest_kj_per_mol": 0.0}
{"conformer": "2", "shape": "H16-N1-C2-N3 173°; C4-C6-C7-C8 13°; C9-C10-N11-O12 -179°", "energy_above_the_lowest_kj_per_mol": 0.5}
{"conformer": "3", "shape": "H16-N1-C2-N3 -150°; C4-C6-C7-C8 -158°; C9-C10-N11-O12 -180°", "energy_above_the_lowest_kj_per_mol": 12.5}

**N[C@H]1NC(=O)[C@@H]1c1ccc([N+](=O)[O-])cc1**

{"conformer": "1", "shape": "H16-N1-C2-N3 77°; C4-C6-C7-C8 -152°; C9-C10-N11-O12 -179°", "energy_above_the_lowest_kj_per_mol": 0.0}
{"conformer": "2", "shape": "H16-N1-C2-N3 173°; C4-C6-C7-C8 -27°; C9-C10-N11-O12 179°", "energy_above_the_lowest_kj_per_mol": 4.5}
{"conformer": "3", "shape": "H16-N1-C2-N3 -63°; C4-C6-C7-C8 24°; C9-C10-N11-O12 180°", "energy_above_the_lowest_kj_per_mol": 5.3}
{"conformer": "4", "shape": "H16-N1-C2-N3 -165°; C4-C6-C7-C8 129°; C9-C10-N11-O12 -1°", "energy_above_the_lowest_kj_per_mol": 14.6}